**Calculated geometry (isolated molecules, Å, at the energy minimum)**

**CN(/C=C/B(O)O)Cc1ccc([N+](=O)[O-])cc1, C10H13BN2O4**

Rotational constants (GHz): 0.900, 0.184, 0.164

30
C10H13BN2O4
O -1.760 -3.634 -3.461
C 0.720 2.928 1.975
B -0.721 -3.023 -2.801
C 1.181 1.617 1.969
C 1.455 -0.644 0.883
H 0.019 0.621 -1.055
O -0.254 5.448 1.858
N -0.478 4.765 0.870
C -0.782 -2.590 -1.328
C 0.016 3.382 0.874
H -1.677 -2.738 -0.734
H 0.320 -3.105 -4.429
C 0.944 0.781 0.880
H -0.370 -1.483 2.447
C 0.299 -2.011 -0.755
H -1.493 -1.020 1.155
N 0.443 -1.621 0.546
H 2.269 -0.746 0.165
C -0.245 2.574 -0.224
C 0.223 1.269 -0.212
O -1.080 5.148 -0.121
H -2.526 -3.770 -2.905
H 1.860 -0.874 1.871
H -0.801 2.971 -1.059
H 1.183 -1.843 -1.361
H 0.893 3.590 2.810
O 0.417 -2.793 -3.528
H 1.729 1.242 2.822
C -0.693 -1.713 1.434
H -1.089 -2.727 1.415

**CN(/C=C\B(O)O)Cc1ccc([N+](=O)[O-])cc1, C10H13BN2O4**

Rotational constants (GHz): 0.737, 0.269, 0.228

30
C10H13BN2O4
C 0.979 -3.201 -0.613
H -2.029 -0.483 0.027
C -2.006 1.652 -0.050
H 0.270 3.530 -1.730
C 0.119 -1.140 -1.488
H 0.103 -0.745 4.422
C -1.338 2.757 -0.557
H 0.116 -3.723 -1.022
N 0.597 -1.826 -0.281
H -0.435 -1.826 1.297
C -0.218 2.642 -1.362
H -0.677 -1.752 -1.915
H 1.123 1.256 -2.289
O 0.863 -0.559 3.866
H 2.719 -0.257 1.852
O -0.496 -1.614 2.248
H 1.791 -3.231 -1.351
H 1.307 -3.708 0.290
B 0.663 -0.994 2.591
N -1.838 4.099 -0.228
C 0.246 1.369 -1.666
C -1.527 0.390 -0.367
H 0.921 -1.072 -2.237
H 2.541 -0.940 -0.445
H -2.874 1.791 0.574
O -2.844 4.174 0.461
C -0.399 0.237 -1.175
O -1.217 5.057 -0.664
C 1.808 -0.756 1.546
C 1.733 -1.130 0.266